**Bonds broken and formed, computed (isolated molecules, 298.15 K, bond dissociation enthalpies in kJ/mol, from a machine-learned potential, ±2 kJ/mol)**

CC(C)NC(=S)NBr + hydrogen peroxide, OO → ONC(=S)NBr + 2-propanol, CC(C)O: ΔH -73 kJ/mol
  broken: N-C in CC(C)NC(=S)NBr 356, O-O in hydrogen peroxide, OO 210
  formed: N-O in ONC(=S)NBr 240, C-O in 2-propanol, CC(C)O 399

CC1CC(N)OC1=O + hydrogen chloride, Cl → CC1(Cl)CC(N)OC1=O + hydrogen, [H][H]: ΔH 63 kJ/mol
  broken: C-H in CC1CC(N)OC1=O 381, Cl-H in hydrogen chloride, Cl 431
  formed: C-Cl in CC1(Cl)CC(N)OC1=O 314, H-H in hydrogen, [H][H] 435